## Geometry and vibrations of COC(=O)[C@@H](C1CCCCC1)[C@@H]1CC[C@@H]2CC[C@]21C, C17H28O2 (calculated, gas phase, Å, at the energy minimum)

Harmonic vibrations (cm^-1): 33, 45, 54, 66, 85, 97, 145, 161, 178, 199, 217, 223, 232, 257, 266, 274, 304, 330, 338, 359, 382, 416, 434, 441, 477, 519, 527, 584, 607, 662, 712, 759, 797, 799, 807, 810, 831, 864, 874, 885, 896, 904, 910, 925, 938, 944, 955, 977, 994, 1015, 1029, 1033, 1055, 1065, 1068, 1092, 1099, 1111, 1129, 1137, 1144, 1171, 1174, 1184, 1192, 1199, 1208, 1217, 1223, 1237, 1243, 1252, 1263, 1266, 1282, 1288, 1297, 1307, 1313, 1318, 1321, 1342, 1346, 1372, 1380, 1388, 1391, 1395, 1409, 1416, 1423, 1436, 1476, 1483, 1484, 1487, 1490, 1493, 1495, 1498, 1504, 1507, 1508, 1510, 1514, 1523, 1782, 2988, 2998, 3008, 3012, 3016, 3021, 3035, 3037, 3044, 3058, 3059, 3062, 3063, 3064, 3071, 3072, 3073, 3077, 3082, 3087, 3090, 3102, 3115, 3119, 3119, 3142, 3143, 3177
Zero-point energy: 1121.0 kJ/mol
Entropy at 298.15 K (vibrations below 60 cm^-1 counted as 60): 578.7 J/(mol K)
Rotational constants (GHz): 0.579, 0.264, 0.210

47
COC(=O)[C@@H](C1CCCCC1)[C@@H]1CC[C@@H]2CC[C@]21C C17H28O2
H -2.476 1.148 4.174
C -1.878 -0.499 2.793
H 1.623 -0.049 -4.731
H 2.165 -2.474 -4.448
O 1.184 2.435 -0.245
H 2.033 -3.470 -2.164
H -1.625 -0.163 5.013
C 0.298 -0.535 -1.557
C -0.019 0.395 -0.368
H -2.474 2.178 2.351
H 2.160 4.195 -0.170
H 0.291 1.102 -2.966
H -1.178 -1.326 2.963
C -1.728 0.366 4.069
H -1.222 2.503 1.160
C -0.617 -0.322 0.840
H -1.741 -2.127 0.260
C -0.416 0.893 3.389
H 0.442 -3.038 -2.765
C 1.159 -0.631 -3.933
H -0.143 1.935 3.548
O 2.149 0.633 0.675
H 2.480 3.124 1.224
C 2.024 -1.834 -3.576
H 3.230 2.775 -0.340
H 3.015 -1.486 -3.271
C 1.168 -1.743 -1.207
H -0.723 1.146 -0.730
H 1.886 0.660 -2.383
H 2.127 -1.396 -0.813
H 0.195 -0.982 -4.315
H 0.127 -1.029 1.211
C -2.888 -1.017 1.788
H -3.316 -1.988 2.029
H 0.697 -2.331 -0.417
H 0.432 0.249 3.621
C 0.925 0.250 -2.711
C -1.074 0.535 2.022
C -1.894 1.733 1.544
H -3.707 -0.317 1.624
C -1.955 -1.091 0.521
C 1.399 -2.624 -2.432
H -2.448 -0.644 -0.343
H -2.585 1.471 0.743
C 1.222 1.129 0.085
H -0.669 -0.917 -1.907
C 2.344 3.175 0.147